Isomers, computed (gas phase, 298.15 K):

**C10H11FN2 (±1 kJ/mol)**

isomer: enthalpy above the lowest of these (kJ/mol)
- C=C[C@H](F)N/C=C/c1ccncc1: 0
- C=C[C@H](F)N/C=C\c1ccncc1: 1

**C5H12N2O2S (±0.8 kJ/mol)**

- CN(C)[C@H](C[S@@](C)=O)N=O: 0
- CN(C)[C@H](C[S@](C)=O)N=O: 2

**C10H11FS (±0.9 kJ/mol)**

- CSC/C=C\c1cccc(F)c1: 9
- CSC/C=C/c1cccc(F)c1: 0

**C6H9NO4 (±0.9 kJ/mol)**

- O=CCC(=O)O/N=C/CCO: 0
- O=CCC(=O)O/N=C\CCO: 9

**C8H17NO (±1.9 kJ/mol)**

- CC(=O)CCCCCCN: 34
- CC(C)(C)[C@H](CN)CC=O: 49
- CC(C)(C)[C@H](O)/C=C/CN: 82
- CCCC(=O)N(C)CCC: 0
- CC(=O)[C@H](C)CCN(C)C: 62
- CC(C)(C)C[C@H](N)CC=O: 41

**C10H15NO (±0.9 kJ/mol)**

- C[C@H]1CCC[C@]2(C)O[C@H](C#N)[C@@H]12: 67
- C[C@H]1CCC[C@]2(C)O[C@H](C#N)[C@H]12: 0
- C[C@H]1CCC[C@]2(C)O[C@@H](C#N)[C@@H]12: 69
- C[C@H]1CCC[C@]2(C)O[C@@H](C#N)[C@H]12: 0

**C5H9ClO2S (±1.7 kJ/mol)**

- COC(=O)C[C@H](Cl)SC: 9
- CC(=O)OCSCCCl: 5
- C[C@H](CS)OC(=O)CCl: 0
- CS(=O)(=O)/C=C/CCCl: 106
- CS(=O)(=O)C/C=C/CCl: 97

**C15H18O2 (±1.1 kJ/mol)**

- C=C(C)[C@H]1CC[C@@H](c2ccc(OC)cc2)C1=O: 0
- C=C(C)[C@H]1CC[C@H](c2ccc(OC)cc2)C1=O: 3